Computed geometry (gas phase, Å, at the energy minimum)

CS[C@H]1[C@H](F)[C@H](N(C)C)[C@H]1NCC1CCCC1, C13H25FN2S:

42
CS[C@H]1[C@H](F)[C@H](N(C)C)[C@H]1NCC1CCCC1
N 0.382 -0.145 0.131
H 4.267 1.370 -2.500
H -1.863 4.346 2.264
H 3.661 0.026 0.947
C -2.155 -0.358 0.033
H 3.132 2.096 -0.191
S -0.978 2.366 1.327
H 0.319 0.723 -0.386
H -3.074 3.055 2.310
H 4.793 -1.278 -2.131
F -3.437 -0.641 2.074
H -4.673 -1.049 -0.216
C -1.476 0.704 1.793
C 2.852 -0.046 0.214
H 3.255 -0.785 -2.812
H 5.092 0.849 -1.034
H -3.586 1.081 1.054
C -2.854 0.298 1.243
H 3.685 -2.027 -0.164
H 2.095 1.254 -1.349
H -0.774 -1.315 1.387
C -1.786 -2.163 -1.461
H -0.786 -2.278 -1.050
H -1.715 -1.518 -2.351
C 4.166 0.757 -1.606
H 1.512 0.703 1.724
C 1.553 -0.124 1.001
H -4.393 -2.381 -1.339
C -2.023 3.290 2.466
C 2.988 1.156 -0.724
C 3.117 -1.262 -0.695
C -4.009 -1.423 -0.993
N -2.674 -1.606 -0.454
H -2.076 0.405 -0.762
H 2.168 -1.706 -0.994
H -2.160 -3.138 -1.769
H -4.022 -0.718 -1.840
H -1.355 0.554 2.865
C -0.846 -0.374 0.839
C 3.883 -0.719 -1.923
H -1.746 3.075 3.496
H 1.541 -1.053 1.578

Rotational constants (GHz): 0.551, 0.247, 0.189

CS[C@H]1[C@@H](F)CC[C@H]1B(O)O, C6H12BFO2S:

23
CS[C@H]1[C@@H](F)CC[C@H]1B(O)O
H 1.862 0.104 -0.070
B -1.601 -0.690 0.255
H -0.926 2.496 0.857
H 0.761 -2.712 -0.957
H -1.918 0.777 -0.996
H 2.416 -2.084 -1.175
H -3.084 -1.882 0.585
H 0.926 0.591 2.302
H 0.320 -1.318 1.052
H 0.716 2.773 1.411
C 0.003 0.720 1.734
C -0.094 -0.388 0.660
O -2.391 0.073 -0.543
C 1.431 -2.181 -1.629
H -0.819 0.701 2.447
S 0.767 -0.564 -2.065
C 0.828 0.186 -0.425
O -2.164 -1.788 0.843
F -0.515 1.941 -1.378
C 0.060 2.041 0.945
C 0.530 1.681 -0.465
H 1.371 2.265 -0.830
H 1.522 -2.743 -2.555

Rotational constants (GHz): 1.034, 0.917, 0.695

CS[C@H]1[C@H](F)CC[C@H]1C#N, C7H10FNS:

20
CS[C@H]1[C@H](F)CC[C@H]1C#N
H 2.303 -0.341 -1.572
H -2.693 1.069 -0.628
H 1.352 1.488 -0.399
C 0.629 0.710 -0.648
H 0.645 -1.007 2.234
H -0.414 1.183 1.243
H 1.110 -2.303 0.259
C 0.996 -0.466 1.359
C -2.839 0.443 0.247
C -0.241 1.233 -1.695
C 1.378 -0.579 -1.054
H 0.757 -1.165 -1.726
H -2.906 1.048 1.148
H -3.759 -0.125 0.131
H 2.662 -1.505 0.492
N -0.931 1.654 -2.522
S -1.519 -0.775 0.407
F 1.956 0.453 1.794
C 1.611 -1.336 0.273
C -0.098 0.323 0.654

Rotational constants (GHz): 1.502, 0.991, 0.756

CS[C@H]1[C@H](F)CCC[C@H]1/C=N/c1ncc(N)s1, C11H16FN3S2:

33
CS[C@H]1[C@H](F)CCC[C@H]1/C=N/c1ncc(N)s1
N -1.426 2.484 -0.911
H -2.615 6.259 -0.501
H 1.639 -2.779 2.954
H 0.430 0.885 -1.986
C 0.504 -1.389 1.757
C -0.883 -0.047 0.125
H 1.688 -3.633 -1.252
H 2.007 0.869 -2.788
C -1.848 3.788 -1.024
C -1.158 2.197 0.328
H -1.130 -2.083 0.547
N -2.379 5.794 0.362
H 1.329 -0.679 1.667
C 0.547 -1.884 -0.726
C 1.865 -3.320 0.884
H -1.509 0.009 -0.771
C 1.034 -2.789 2.048
C -1.905 4.499 0.139
C 1.204 0.244 -2.402
H -2.099 4.185 -1.996
H -0.071 -1.957 -1.623
H 0.804 -0.356 -3.216
H -1.745 6.367 0.897
C -0.296 -1.375 0.463
C 1.090 -3.273 -0.415
N -0.645 0.998 0.818
H -0.125 -1.034 2.573
H 2.767 -2.714 0.758
F -0.009 -4.134 -0.307
H 0.198 -3.468 2.229
H 2.185 -4.346 1.064
S -1.404 3.496 1.453
S 1.957 -0.813 -1.148

Rotational constants (GHz): 0.907, 0.176, 0.161

CS[C@H]1[C@H](F)CCC[C@H]1/C=N\c1ncc(N)s1, C11H16FN3S2:

33
CS[C@H]1[C@H](F)CCC[C@H]1/C=N\c1ncc(N)s1
C 3.195 0.325 -0.835
N -5.996 0.913 -0.120
N -1.475 -1.207 -1.175
H -6.185 1.897 -0.007
S -4.082 -0.922 -0.742
H 2.525 -1.710 -0.578
H -6.639 0.511 -0.784
H -3.690 2.605 -0.248
F 3.773 -1.180 0.888
H 3.022 -2.174 2.947
C 2.731 -0.826 0.029
H 2.106 -0.837 3.685
C -3.603 1.542 -0.415
H 3.508 1.141 -0.178
H 1.806 0.342 1.543
C 0.851 1.201 -0.922
N -2.365 0.991 -0.640
C 2.039 -1.833 3.251
H 4.068 0.011 -1.407
H -0.416 0.457 0.640
C 2.067 0.797 -1.746
C -0.252 -1.049 -0.831
C -4.655 0.672 -0.423
H 1.623 -2.512 3.991
S 0.880 -1.830 1.870
H 1.797 0.000 -2.445
H 2.405 1.639 -2.350
H 1.115 2.048 -0.282
H 0.412 -1.837 -1.177
C 1.512 -0.461 0.862
H 0.025 1.523 -1.554
C -2.459 -0.293 -0.832
C 0.359 0.060 -0.015

Rotational constants (GHz): 0.769, 0.191, 0.169